# Conformers, computed (isolated molecules, atoms numbered as in the SMILES, hydrogens last, from a machine-learned potential, ±0.4 kJ/mol)

## C=C(CO/C=C/c1ccccc1)C(N)=O

{"conformer": "1", "shape": "C1-C2-C3-O4 -119°; C2-C3-O4-C5 180°; C3-O4-C5-C6 0°; C5-C6-C7-C8 -23°; C1-C2-C13-N14 170°", "relative_energy_kj_per_mol": 0.00}
{"conformer": "2", "shape": "C1-C2-C3-O4 132°; C2-C3-O4-C5 -77°; C3-O4-C5-C6 3°; C5-C6-C7-C8 -153°; C1-C2-C13-N14 -177°", "relative_energy_kj_per_mol": 1.49}
{"conformer": "3", "shape": "C1-C2-C3-O4 -122°; C2-C3-O4-C5 68°; C3-O4-C5-C6 173°; C5-C6-C7-C8 160°; C1-C2-C13-N14 169°", "relative_energy_kj_per_mol": 2.03}
{"conformer": "4", "shape": "C1-C2-C3-O4 122°; C2-C3-O4-C5 -68°; C3-O4-C5-C6 174°; C5-C6-C7-C8 -13°; C1-C2-C13-N14 -170°", "relative_energy_kj_per_mol": 2.59}
{"conformer": "5", "shape": "C1-C2-C3-O4 -7°; C2-C3-O4-C5 -82°; C3-O4-C5-C6 6°; C5-C6-C7-C8 -156°; C1-C2-C13-N14 -28°", "relative_energy_kj_per_mol": 4.19}

## C=C(CO/C=C\c1ccccc1)C(N)=O

{"conformer": "1", "shape": "C1-C2-C3-O4 124°; C2-C3-O4-C5 -66°; C3-O4-C5-C6 155°; C5-C6-C7-C8 -157°; C1-C2-C13-N14 -168°", "relative_energy_kj_per_mol": 0.00}
{"conformer": "2", "shape": "C1-C2-C3-O4 -120°; C2-C3-O4-C5 -176°; C3-O4-C5-C6 162°; C5-C6-C7-C8 19°; C1-C2-C13-N14 168°", "relative_energy_kj_per_mol": 2.95}
{"conformer": "3", "shape": "C1-C2-C3-O4 -119°; C2-C3-O4-C5 -173°; C3-O4-C5-C6 160°; C5-C6-C7-C8 21°; C1-C2-C13-N14 167°", "relative_energy_kj_per_mol": 3.11}
{"conformer": "4", "shape": "C1-C2-C3-O4 -1°; C2-C3-O4-C5 -81°; C3-O4-C5-C6 163°; C5-C6-C7-C8 -175°; C1-C2-C13-N14 -22°", "relative_energy_kj_per_mol": 5.36}

## CC(C)(/N=C/c1cn[nH]c1)[C@H](O)c1nnns1

{"conformer": "1", "shape": "C1-C2-N4-C5 -63°; N4-C5-C6-C7 -178°; C1-C2-C11-O12 61°; C2-C11-O12-H29 -137°; C2-C11-C13-N14 134°; hydrogen bond O12-H···N14 2.08 Å", "relative_energy_kj_per_mol": 0.00}
{"conformer": "2", "shape": "C1-C2-N4-C5 64°; N4-C5-C6-C7 2°; C1-C2-C11-O12 -60°; C2-C11-O12-H29 -135°; C2-C11-C13-N14 131°; hydrogen bond O12-H···N14 2.07 Å", "relative_energy_kj_per_mol": 0.65}
{"conformer": "3", "shape": "C1-C2-N4-C5 -17°; N4-C5-C6-C7 2°; C1-C2-C11-O12 -169°; C2-C11-O12-H29 34°; C2-C11-C13-N14 -70°; hydrogen bond O12-H···N4 1.99 Å", "relative_energy_kj_per_mol": 2.11}
{"conformer": "4", "shape": "C1-C2-N4-C5 -54°; N4-C5-C6-C7 177°; C1-C2-C11-O12 -166°; C2-C11-O12-H29 40°; C2-C11-C13-N14 -69°; hydrogen bond O12-H···N4 2.00 Å", "relative_energy_kj_per_mol": 3.30}
{"conformer": "5", "shape": "C1-C2-N4-C5 -100°; N4-C5-C6-C7 -179°; C1-C2-C11-O12 -66°; C2-C11-O12-H29 -34°; C2-C11-C13-N14 -98°; hydrogen bond O12-H···N4 2.04 Å", "relative_energy_kj_per_mol": 4.54}